# Isomers (calculated, isolated molecules, 298.15 K)

## C14H21F3N2 (±0.3 kcal/mol)

{"isomer": "CN(C)[C@H]1[C@H](C(F)(F)F)CC[C@@]2(C#N)CCCC[C@H]12", "enthalpy_above_the_lowest_of_these_kcal_per_mol": 0.0}
{"isomer": "CN(C)[C@H]1[C@H](C(F)(F)F)CC[C@]2(C#N)CCCC[C@H]12", "enthalpy_above_the_lowest_of_these_kcal_per_mol": 6.1}
{"isomer": "CN(C)[C@H]1[C@@H](C(F)(F)F)CC[C@]2(C#N)CCCC[C@@H]12", "enthalpy_above_the_lowest_of_these_kcal_per_mol": 7.4}
{"isomer": "CN(C)[C@H]1[C@@H](C(F)(F)F)CC[C@]2(C#N)CCCC[C@H]12", "enthalpy_above_the_lowest_of_these_kcal_per_mol": 10.5}

## C14H22F5NOS2 (±0.3 kcal/mol)

{"isomer": "CN[C@]12CC[C@H]([C@H](OC)C(F)(F)F)[C@@]1(SC)CS[C@@H](C(F)F)C2", "enthalpy_above_the_lowest_of_these_kcal_per_mol": 0.0}
{"isomer": "CN[C@]12CC[C@H]([C@H](OC)C(F)(F)F)[C@]1(SC)CS[C@@H](C(F)F)C2", "enthalpy_above_the_lowest_of_these_kcal_per_mol": 4.4}
{"isomer": "CN[C@]12CC[C@H]([C@H](OC)C(F)(F)F)[C@]1(SC)CS[C@H](C(F)F)C2", "enthalpy_above_the_lowest_of_these_kcal_per_mol": 5.7}
{"isomer": "CN[C@]12CC[C@H]([C@@H](OC)C(F)(F)F)[C@]1(SC)CS[C@H](C(F)F)C2", "enthalpy_above_the_lowest_of_these_kcal_per_mol": 6.7}

## C7H8N2O (±0.5 kcal/mol)

{"isomer": "C=C(C)c1cc(C=O)[nH]n1", "enthalpy_above_the_lowest_of_these_kcal_per_mol": 0.0}
{"isomer": "C#CCc1cc(OC)n[nH]1", "enthalpy_above_the_lowest_of_these_kcal_per_mol": 38.0}
{"isomer": "C#CCc1cc(OC)[nH]n1", "enthalpy_above_the_lowest_of_these_kcal_per_mol": 40.5}

## C10H15N2O2P (±0.2 kcal/mol)

{"isomer": "CP(C)[C@H]1CCN[C@@H]1C(=O)c1ncco1", "enthalpy_above_the_lowest_of_these_kcal_per_mol": 0.0}
{"isomer": "CP(C)[C@H]1CCN[C@H]1C(=O)c1ncco1", "enthalpy_above_the_lowest_of_these_kcal_per_mol": 1.8}

## C4H9N (±0.2 kcal/mol)

{"isomer": "CC(C)C=N", "enthalpy_above_the_lowest_of_these_kcal_per_mol": 0.0}
{"isomer": "CN=C(C)C", "enthalpy_above_the_lowest_of_these_kcal_per_mol": 2.3}
{"isomer": "C=C(C)CN", "enthalpy_above_the_lowest_of_these_kcal_per_mol": 5.8}
{"isomer": "C=NCCC", "enthalpy_above_the_lowest_of_these_kcal_per_mol": 8.5}

## C6H11NO2 (±0.19 kcal/mol)

{"isomer": "CC/C=N/CC(=O)OC", "enthalpy_above_the_lowest_of_these_kcal_per_mol": 0.0}
{"isomer": "CC/C=N\\CC(=O)OC", "enthalpy_above_the_lowest_of_these_kcal_per_mol": 2.5}

## C7H11FO (±0.19 kcal/mol)

{"isomer": "O[C@H]1C=CCC[C@@H]1CF", "enthalpy_above_the_lowest_of_these_kcal_per_mol": 0.0}
{"isomer": "O[C@H]1C=CCC[C@H]1CF", "enthalpy_above_the_lowest_of_these_kcal_per_mol": 0.4}

## C11H17BClN7O4 (±0.3 kcal/mol)

{"isomer": "O/N=C/O/N=C/[C@](N[C@]12CCCC[C@H]1C2)(B(O)O)n1nnnc1Cl", "enthalpy_above_the_lowest_of_these_kcal_per_mol": 0.0}
{"isomer": "O/N=C/O/N=C\\[C@](N[C@@]12CCCC[C@@H]1C2)(B(O)O)n1nnnc1Cl", "enthalpy_above_the_lowest_of_these_kcal_per_mol": 2.3}
{"isomer": "O/N=C/O/N=C\\[C@](N[C@]12CCCC[C@H]1C2)(B(O)O)n1nnnc1Cl", "enthalpy_above_the_lowest_of_these_kcal_per_mol": 6.0}